Computed geometry (isolated molecules, Å, at the energy minimum)

31
C12H13NO5
O 1.10 -2.04 -0.49
H 4.06 0.66 1.39
H 3.25 -0.64 -0.22
H -2.73 -1.97 -1.50
C -1.53 1.93 1.65
C 2.63 1.30 -0.11
C 1.11 -1.43 -1.53
O 0.34 -1.77 -2.61
H -0.41 1.70 -0.18
C -3.05 0.15 2.18
O -1.32 -0.52 -1.00
C -1.68 -1.86 -1.22
C -1.74 0.05 0.18
H 1.38 0.59 -2.12
C -0.86 -2.41 -2.37
H 3.90 2.41 1.17
C -2.69 -0.52 1.02
H -3.78 -0.29 2.84
O 1.91 2.17 -0.57
C -2.47 1.37 2.51
O -1.22 -3.29 -3.08
N 2.82 0.11 -0.74
H 2.63 1.51 1.99
H -3.15 -1.46 0.78
C -1.15 1.28 0.48
H -1.07 2.88 1.89
H -1.48 -2.48 -0.34
H -2.76 1.89 3.41
C 2.00 -0.27 -1.86
C 3.36 1.47 1.19
H 2.59 -0.53 -2.74

Structure: CC(=O)NCC(=O)OC(=O)COc1ccccc1